Vibrations, computed (gas phase, harmonic)

**CC(=O)SCc1cccs1, C7H8OS2**

Harmonic vibrations (cm^-1): 32, 52, 69, 81, 140, 179, 277, 310, 377, 485, 502, 537, 565, 607, 635, 678, 710, 733, 762, 857, 867, 878, 922, 993, 1026, 1059, 1096, 1144, 1150, 1224, 1274, 1292, 1394, 1396, 1449, 1476, 1477, 1484, 1576, 1744, 3053, 3077, 3136, 3139, 3156, 3216, 3228, 3256
Zero-point energy: 3.643 eV
Entropy at 298.15 K (vibrations below 60 cm^-1 counted as 60): 433.7 J/(mol K)
Rotational constants (GHz): 2.071, 0.591, 0.520

**CC(C)(C)CC(=O)SCC=O, C8H14O2S**

Harmonic vibrations (cm^-1): 30, 64, 81, 84, 104, 180, 213, 222, 247, 266, 289, 294, 313, 364, 395, 417, 434, 497, 589, 651, 682, 728, 776, 776, 914, 933, 937, 955, 957, 968, 1003, 1043, 1060, 1094, 1201, 1213, 1241, 1274, 1291, 1316, 1344, 1404, 1407, 1412, 1413, 1437, 1475, 1486, 1491, 1493, 1512, 1516, 1524, 1743, 1792, 2935, 3023, 3026, 3033, 3037, 3057, 3093, 3098, 3102, 3103, 3108, 3112, 3116, 3131
Zero-point energy: 5.674 eV
Entropy at 298.15 K (vibrations below 60 cm^-1 counted as 60): 475.8 J/(mol K)
Rotational constants (GHz): 1.672, 0.595, 0.559

**CC(C)(C)CC(=O)SCOc1ccccc1, C13H18O2S**

Harmonic vibrations (cm^-1): 10, 44, 50, 66, 92, 103, 155, 184, 211, 230, 253, 282, 288, 298, 316, 356, 385, 395, 418, 421, 431, 460, 503, 510, 569, 596, 622, 703, 721, 723, 772, 776, 794, 841, 913, 915, 932, 953, 955, 965, 966, 982, 1000, 1017, 1035, 1044, 1058, 1066, 1092, 1103, 1170, 1194, 1202, 1238, 1239, 1272, 1290, 1317, 1319, 1342, 1348, 1357, 1403, 1410, 1434, 1475, 1484, 1488, 1488, 1489, 1498, 1511, 1513, 1520, 1533, 1640, 1648, 1745, 3024, 3026, 3032, 3038, 3074, 3095, 3099, 3101, 3103, 3108, 3113, 3127, 3160, 3183, 3191, 3205, 3212, 3222
Zero-point energy: 7.765 eV
Entropy at 298.15 K (vibrations below 60 cm^-1 counted as 60): 539.8 J/(mol K)
Rotational constants (GHz): 0.633, 0.397, 0.302

**CC(C)(C)CSC(=O)CCCl, C8H15ClOS**

Harmonic vibrations (cm^-1): 22, 40, 65, 74, 106, 183, 211, 228, 247, 274, 284, 290, 335, 361, 373, 398, 412, 473, 501, 559, 692, 720, 730, 785, 859, 910, 934, 955, 956, 963, 978, 1013, 1051, 1055, 1088, 1174, 1194, 1225, 1228, 1288, 1312, 1322, 1330, 1385, 1401, 1405, 1427, 1450, 1460, 1484, 1484, 1492, 1493, 1511, 1514, 1525, 1740, 3023, 3025, 3032, 3045, 3051, 3098, 3102, 3104, 3105, 3106, 3110, 3113, 3113, 3117, 3172
Zero-point energy: 5.969 eV
Entropy at 298.15 K (vibrations below 60 cm^-1 counted as 60): 486.9 J/(mol K)
Rotational constants (GHz): 1.387, 0.438, 0.400

**CC(C)CC(=O)SCOC(F)(F)F, C7H11F3O2S**

Harmonic vibrations (cm^-1): 20, 35, 38, 67, 90, 102, 148, 208, 229, 246, 259, 296, 318, 357, 401, 424, 442, 487, 499, 529, 596, 635, 668, 746, 774, 841, 850, 882, 936, 949, 973, 984, 1032, 1080, 1124, 1170, 1206, 1208, 1229, 1256, 1298, 1318, 1326, 1366, 1372, 1401, 1409, 1425, 1455, 1483, 1495, 1502, 1513, 1519, 1770, 3026, 3028, 3030, 3056, 3073, 3091, 3101, 3108, 3116, 3122, 3179
Zero-point energy: 4.954 eV
Entropy at 298.15 K (vibrations below 60 cm^-1 counted as 60): 504.8 J/(mol K)
Rotational constants (GHz): 1.485, 0.321, 0.304

**CC(C)CC(=O)SCS, C6H12OS2**

Harmonic vibrations (cm^-1): 32, 48, 73, 106, 166, 215, 233, 253, 263, 302, 317, 379, 383, 419, 506, 584, 665, 735, 762, 773, 838, 893, 936, 970, 977, 983, 1050, 1138, 1166, 1200, 1204, 1244, 1255, 1314, 1375, 1382, 1411, 1421, 1427, 1473, 1493, 1502, 1512, 1515, 1731, 2710, 3028, 3029, 3036, 3052, 3091, 3092, 3100, 3106, 3112, 3115, 3160
Zero-point energy: 4.665 eV
Entropy at 298.15 K (vibrations below 60 cm^-1 counted as 60): 447.3 J/(mol K)
Rotational constants (GHz): 2.208, 0.580, 0.539